## Calculated enthalpies of homolysis (gas phase, 298.15 K, machine-learned potential, ±0.5 kcal/mol)

### COCC(=S)OCc1ccccc1

bond: radicals formed; enthalpy of homolysis (kcal/mol)
C-O: COCC([O])=S + [CH2]c1ccccc1 (benzyl radical); 52.3
C-O: C[O] (methoxy radical) + [CH2]C(=S)OCc1ccccc1; 72.8
C-H: CO[CH]C(=S)OCc1ccccc1 + [H] (hydrogen atom); 80.6
C-C: [CH2]OC + S=[C]OCc1ccccc1; 83.6
C-O: [CH3] (methyl radical) + [O]CC(=S)OCc1ccccc1; 84.2
C-H: COCC(=S)O[CH]c1ccccc1 + [H] (hydrogen atom); 86.2
C-O: COC[C]=S + [O]Cc1ccccc1; 93.7
C-H: [CH2]OCC(=S)OCc1ccccc1 + [H] (hydrogen atom); 97.1
C-C: [CH2]OC(=S)COC + [c]1ccccc1 (phenyl radical); 102.0
C-H: COCC(=S)OCc1c[c]ccc1 + [H] (hydrogen atom); 112.8
C-H: COCC(=S)OCc1cc[c]cc1 + [H] (hydrogen atom); 112.9
C-H: COCC(=S)OCc1[c]cccc1 + [H] (hydrogen atom); 113.0

### COCCC(=S)OCC(=O)O

C-O: COCCC([O])=S + [CH2]C(=O)O; 59.5
C-C: [CH2]OC + [CH2]C(=S)OCC(=O)O; 78.0
C-O: [CH3] (methyl radical) + [O]CCC(=S)OCC(=O)O; 85.6
C-O: C[O] (methoxy radical) + [CH2]CC(=S)OCC(=O)O; 88.0
C-H: COC[CH]C(=S)OCC(=O)O + [H] (hydrogen atom); 90.7
C-C: [CH2]OC(=S)CCOC + O=[C]O; 91.2
C-C: [CH2]COC + O=C(O)CO[C]=S; 94.2
C-H: COCCC(=S)O[CH]C(=O)O + [H] (hydrogen atom); 95.1
C-H: CO[CH]CC(=S)OCC(=O)O + [H] (hydrogen atom); 97.4
C-O: COCC[C]=S + [O]CC(=O)O; 98.2
C-H: [CH2]OCCC(=S)OCC(=O)O + [H] (hydrogen atom); 98.4
C-O: COCCC(=S)OC[C]=O + [OH] (hydroxyl radical); 111.0
O-H: COCCC(=S)OCC([O])=O + [H] (hydrogen atom); 113.1

### COCCC(=S)OCC1CC1

C-O: COCCC([O])=S + [CH2]C1CC1; 61.9
C-C: [CH2]OC + [CH2]C(=S)OCC1CC1; 75.7
C-O: [CH3] (methyl radical) + [O]CCC(=S)OCC1CC1; 83.6
C-O: C[O] (methoxy radical) + [CH2]CC(=S)OCC1CC1; 85.9
C-H: COC[CH]C(=S)OCC1CC1 + [H] (hydrogen atom); 88.2
C-C: [CH2]COC + S=[C]OCC1CC1; 89.3
C-H: CO[CH]CC(=S)OCC1CC1 + [H] (hydrogen atom); 94.7
C-O: COCC[C]=S + [O]CC1CC1; 95.3
C-H: COCCC(=S)O[CH]C1CC1 + [H] (hydrogen atom); 96.1
C-H: [CH2]OCCC(=S)OCC1CC1 + [H] (hydrogen atom); 96.5
C-C: [CH2]OC(=S)CCOC + [CH]1CC1; 98.5
C-H: COCCC(=S)OC[C]1CC1 + [H] (hydrogen atom); 107.1
C-H: COCCC(=S)OCC1[CH]C1 + [H] (hydrogen atom); 109.3

### COCCC(=S)OCCCl

C-O: COCCC([O])=S + [CH2]CCl; 63.6
C-C: [CH2]OC + [CH2]C(=S)OCCCl; 76.7
C-O: [CH3] (methyl radical) + [O]CCC(=S)OCCCl; 84.9
C-Cl: [CH2]COC(=S)CCOC + [Cl] (chlorine atom); 84.9
C-O: C[O] (methoxy radical) + [CH2]CC(=S)OCCCl; 86.8
C-C: [CH2]OC(=S)CCOC + [CH2]Cl; 87.8
C-H: COC[CH]C(=S)OCCCl + [H] (hydrogen atom); 88.8
C-C: [CH2]COC + S=[C]OCCCl; 91.3
C-H: CO[CH]CC(=S)OCCCl + [H] (hydrogen atom); 95.4
C-O: COCC[C]=S + [O]CCCl; 95.7
C-H: [CH2]OCCC(=S)OCCCl + [H] (hydrogen atom); 96.8
C-H: COCCC(=S)O[CH]CCl + [H] (hydrogen atom); 97.0
C-H: COCCC(=S)OC[CH]Cl + [H] (hydrogen atom); 97.9

### COCCOC(=S)CCCl

C-O: [CH2]COC + [O]C(=S)CCCl; 65.5
C-C: [CH2]C(=S)OCCOC + [CH2]Cl; 78.0
C-O: [CH3] (methyl radical) + [O]CCOC(=S)CCCl; 84.6
C-Cl: [CH2]CC(=S)OCCOC + [Cl] (chlorine atom); 85.3
C-O: C[O] (methoxy radical) + [CH2]COC(=S)CCCl; 85.8
C-C: [CH2]OC + [CH2]OC(=S)CCCl; 86.3
C-C: COCCO[C]=S + [CH2]CCl; 89.0
C-H: COCCOC(=S)[CH]CCl + [H] (hydrogen atom); 89.1
C-H: CO[CH]COC(=S)CCCl + [H] (hydrogen atom); 93.5
C-O: COCC[O] + S=[C]CCCl; 94.9
C-H: [CH2]OCCOC(=S)CCCl + [H] (hydrogen atom); 97.2
C-H: COCCOC(=S)C[CH]Cl + [H] (hydrogen atom); 98.4
C-H: COC[CH]OC(=S)CCCl + [H] (hydrogen atom); 99.0

### COCCOC(=S)CCl

C-O: [CH2]COC + [O]C(=S)CCl; 63.9
C-Cl: [CH2]C(=S)OCCOC + [Cl] (chlorine atom); 70.7
C-O: [CH3] (methyl radical) + [O]CCOC(=S)CCl; 84.5
C-C: COCCO[C]=S + [CH2]Cl; 84.9
C-H: COCCOC(=S)[CH]Cl + [H] (hydrogen atom); 85.4
C-O: C[O] (methoxy radical) + [CH2]COC(=S)CCl; 86.1
C-C: [CH2]OC + [CH2]OC(=S)CCl; 86.2
C-H: CO[CH]COC(=S)CCl + [H] (hydrogen atom); 93.8
C-O: COCC[O] + S=[C]CCl; 95.5
C-H: [CH2]OCCOC(=S)CCl + [H] (hydrogen atom); 96.6
C-H: COC[CH]OC(=S)CCl + [H] (hydrogen atom); 98.8